**Reaction enthalpies from bond strengths (computed, isolated molecules, 298.15 K, bond dissociation enthalpies in kJ/mol, from a machine-learned potential, ±2 kJ/mol)**

CC(=O)NN1CCC(Br)CC1=O + chloromethane, CCl → bromomethane, CBr + CC(=O)NN1CCC(Cl)CC1=O: ΔH -3 kJ/mol
  broken: Br-C in CC(=O)NN1CCC(Br)CC1=O 297, C-Cl in chloromethane, CCl 350
  formed: Br-C in bromomethane, CBr 294, C-Cl in CC(=O)NN1CCC(Cl)CC1=O 356

CCCC=NCF + hydrogen peroxide, OO → water, O + CCCC(O)=NCF: ΔH -323 kJ/mol
  broken: H-C in CCCC=NCF 415, O-O in hydrogen peroxide, OO 210
  formed: H-O in water, O 496, C-O in CCCC(O)=NCF 452